Reaction enthalpies from bond strengths (calculated, isolated molecules, 298.15 K, bond dissociation enthalpies in kcal/mol, from a machine-learned potential, ±0.5 kcal/mol)

ClCBBr + F -> FBCCl + Br
Broken: B-Br in ClCBBr 105.8, F-H in F 136.3
Formed: B-F in FBCCl 168.9, Br-H in Br 87.2
ΔH = 242.1 - 256.1 = -14.0 kcal/mol

Nc1cnoc1C(F)F + Br -> FC(F)Br + Nc1cnoc1
Broken: C-C in Nc1cnoc1C(F)F 112.0, Br-H in Br 87.2
Formed: C-Br in FC(F)Br 70.0, C-H in Nc1cnoc1 119.4
ΔH = 199.2 - 189.4 = 9.8 kcal/mol